**Enthalpies of homolysis (computed, gas phase, 298.15 K, machine-learned potential, ±0.02 eV)**

COc1nc2ccc(C=O)cc2[nH]1:

| bond | radicals formed | enthalpy of homolysis (eV) |
| --- | --- | --- |
| C-O | methyl radical, [CH3] + [O]c1nc2ccc(C=O)cc2[nH]1 | 2.678 |
| C-H | COc1nc2ccc([C]=O)cc2[nH]1 + hydrogen atom, [H] | 3.950 |
| N-H | COC1=Nc2ccc(C=O)cc2[N]1 + hydrogen atom, [H] | 4.149 |
| C-H | [CH2]Oc1nc2ccc(C=O)cc2[nH]1 + hydrogen atom, [H] | 4.338 |
| C-C | COc1nc2cc[c]cc2[nH]1 + formyl radical, [CH]=O | 4.399 |
| C-O | methoxy radical, C[O] + O=Cc1ccc2n[c][nH]c2c1 | 4.884 |
| C-H | COc1nc2c[c]c(C=O)cc2[nH]1 + hydrogen atom, [H] | 4.932 |
| C-H | COc1nc2[c]cc(C=O)cc2[nH]1 + hydrogen atom, [H] | 4.982 |
| C-H | COc1nc2ccc(C=O)[c]c2[nH]1 + hydrogen atom, [H] | 4.984 |

CSc1nc(N(C)c2cc([Si](C)(C)C)nnn2)co1:

| bond | radicals formed | enthalpy of homolysis (eV) |
| --- | --- | --- |
| C-S | methyl radical, [CH3] + CN(c1cc([Si](C)(C)C)nnn1)c1coc([S])n1 | 2.819 |
| C-N | CSc1nc([N]c2cc([Si](C)(C)C)nnn2)co1 + methyl radical, [CH3] | 3.016 |
| C-N | C[N]c1coc(SC)n1 + C[Si](C)(C)c1c[c]nnn1 | 3.746 |
| C-Si | CSc1nc(N(C)c2cc([Si](C)C)nnn2)co1 + methyl radical, [CH3] | 3.990 |
| C-S | C[S] + CN(c1co[c]n1)c1cc([Si](C)(C)C)nnn1 | 4.079 |
| C-H | [CH2]N(c1cc([Si](C)(C)C)nnn1)c1coc(SC)n1 + hydrogen atom, [H] | 4.101 |
| C-H | [CH2]Sc1nc(N(C)c2cc([Si](C)(C)C)nnn2)co1 + hydrogen atom, [H] | 4.156 |
| C-Si | CSc1nc(N(C)c2c[c]nnn2)co1 + C[Si](C)C | 4.344 |
| C-H | [CH2][Si](C)(C)c1cc(N(C)c2coc(SC)n2)nnn1 + hydrogen atom, [H] | 4.426 |
| C-N | CSc1n[c]co1 + C[N]c1cc([Si](C)(C)C)nnn1 | 4.466 |
| C-H | CSc1nc(N(C)c2[c]c([Si](C)(C)C)nnn2)co1 + hydrogen atom, [H] | 4.692 |
| C-H | CSc1nc(N(C)c2cc([Si](C)(C)C)nnn2)[c]o1 + hydrogen atom, [H] | 5.049 |

O=CCC=S:

| bond | radicals formed | enthalpy of homolysis (eV) |
| --- | --- | --- |
| C-C | formyl radical, [CH]=O + [CH2]C=S | 2.693 |
| C-C | [CH2]C=O + [CH]=S | 3.309 |
| C-H | O=C[CH]C=S + hydrogen atom, [H] | 3.403 |
| C-H | O=[C]CC=S + hydrogen atom, [H] | 3.852 |
| C-H | O=CC[C]=S + hydrogen atom, [H] | 3.952 |

CC(=O)OC(C)CC1CCC1:

| bond | radicals formed | enthalpy of homolysis (eV) |
| --- | --- | --- |
| C-C | C[CH]OC(C)=O + [CH2]C1CCC1 | 3.838 |
| C-C | CC(=O)O[CH]CC1CCC1 + methyl radical, [CH3] | 3.907 |
| C-O | CC([O])=O + C[CH]CC1CCC1 | 3.937 |
| C-C | [CH2]C(C)OC(C)=O + [CH]1CCC1 | 3.978 |
| C-C | methyl radical, [CH3] + CC(CC1CCC1)O[C]=O | 4.054 |
| C-H | [CH2]C(=O)OC(C)CC1CCC1 + hydrogen atom, [H] | 4.270 |
| C-H | CC(=O)OC(C)C[C]1CCC1 + hydrogen atom, [H] | 4.272 |
| C-H | C[C](CC1CCC1)OC(C)=O + hydrogen atom, [H] | 4.308 |
| C-H | CC(=O)OC(C)[CH]C1CCC1 + hydrogen atom, [H] | 4.325 |
| C-H | CC(=O)OC(C)CC1C[CH]C1 + hydrogen atom, [H] | 4.340 |
| C-H | CC(=O)OC(C)CC1[CH]CC1 + hydrogen atom, [H] | 4.366 |
| C-O | acetyl radical, C[C]=O + CC([O])CC1CCC1 | 4.389 |
| C-H | [CH2]C(CC1CCC1)OC(C)=O + hydrogen atom, [H] | 4.463 |